# Isomers (calculated, isolated molecules, 298.15 K, ±0.012 eV)

## C9H15NO7S

isomer: relative enthalpy (eV)
CO[C@@H]1C[C@H](C(=O)CS(N)(=O)=O)CO[C@H]1C(=O)O: 0.000
CO[C@@H]1C[C@H](C(=O)CS(N)(=O)=O)CO[C@@H]1C(=O)O: 0.053
CO[C@@H]1C[C@@H](C(=O)CS(N)(=O)=O)CO[C@@H]1C(=O)O: 0.062
CO[C@@H]1C[C@@H](C(=O)CS(N)(=O)=O)CO[C@H]1C(=O)O: 0.078

## C12H14OS

C=C/C=C/CO[C@@H](C=C)c1cccs1: 0.000
C=C/C=C\CO[C@@H](C=C)c1cccs1: 0.095

## C8H14O4S

C=C(COC)CO/C=C/S(C)(=O)=O: 0.000
C=C(COC)CO/C=C\S(C)(=O)=O: 0.091

## C13H19N3O

C=C[C@@H](Cc1nccnn1)C[C@@H]1CCCOC1: 0.000
C=C[C@@H](Cc1nccnn1)C[C@H]1CCCOC1: 0.009

## C16H29N3O3S

C[C@@H](CCO[C@@H]1SCC[C@H]1C(=O)NC1(O)CC1)[C@@H]1CCNCN1: 0.000
C[C@@H](CCO[C@@H]1SCC[C@@H]1C(=O)NC1(O)CC1)[C@@H]1CCNCN1: 0.007
C[C@@H](CCO[C@@H]1SCC[C@@H]1C(=O)NC1(O)CC1)[C@H]1CCNCN1: 0.043
C[C@@H](CCO[C@H]1SCC[C@@H]1C(=O)NC1(O)CC1)[C@H]1CCNCN1: 0.161

## C10H17BrN8OSi

CNCOC[Si](C)(C)n1ccc(/N=N/c2n[nH]c(Br)n2)n1: 0.000
CNCOC[Si](C)(C)n1ccc(/N=N\c2n[nH]c(Br)n2)n1: 0.427